**Conformers, calculated (gas phase, atoms numbered as in the SMILES, hydrogens last, from a machine-learned potential, ±0.1 kcal/mol)**

COC(=O)[C@H]1CO[C@]2(C)CSC[C@@H](C=O)[C@]12F

conformer: shape, ΔE (kcal/mol)
- 1: C1-O2-C3-O4 -2°; O2-C3-C5-C6 174°; C12-C13-C14-O15 -28°; O7 on C8 equatorial; C9 on C8 axial; C14 on C13 axial; F17 on C16 equatorial; C5 on C16 axial, 0.00
- 2: C1-O2-C3-O4 2°; O2-C3-C5-C6 -5°; C12-C13-C14-O15 -24°; O7 on C8 equatorial; C9 on C8 axial; C14 on C13 axial; F17 on C16 equatorial; C5 on C16 axial, 0.20
- 3: C1-O2-C3-O4 1°; O2-C3-C5-C6 3°; C12-C13-C14-O15 -2°, 0.77
- 4: C1-O2-C3-O4 2°; O2-C3-C5-C6 -4°; C12-C13-C14-O15 132°; O7 on C8 equatorial; C9 on C8 axial; C14 on C13 axial; F17 on C16 equatorial; C5 on C16 axial, 2.59

COC(=O)[C@H]1CO[C@@]2(C)CSC[C@H](C=O)[C@]12F

- 1: C1-O2-C3-O4 -1°; O2-C3-C5-C6 -174°; C12-C13-C14-O15 -171°; O7 on C8 equatorial; C9 on C8 axial; C14 on C13 axial; F17 on C16 axial; C5 on C16 equatorial, 0.00
- 2: C1-O2-C3-O4 0°; O2-C3-C5-C6 30°; C12-C13-C14-O15 -161°; O7 on C8 equatorial; C9 on C8 axial; C14 on C13 axial; F17 on C16 axial; C5 on C16 equatorial, 0.28
- 3: C1-O2-C3-O4 -2°; O2-C3-C5-C6 180°; C12-C13-C14-O15 16°; O7 on C8 equatorial; C9 on C8 axial; C14 on C13 axial; F17 on C16 axial; C5 on C16 equatorial, 0.92
- 4: C1-O2-C3-O4 0°; O2-C3-C5-C6 24°; C12-C13-C14-O15 -93°, 5.96
- 5: C1-O2-C3-O4 -1°; O2-C3-C5-C6 -172°; C12-C13-C14-O15 -95°, 6.26

COC(=O)[C@H]1CO[C@]2(OC(=O)c3cncnc3C)CCS[C@H]2C1

- 1: C1-O2-C3-O4 -1°; O2-C3-C5-C6 171°; O7-C8-O9-C10 -65°; C8-O9-C10-O11 2°; O9-C10-C12-C13 17°; C3 on C5 equatorial; O9 on C8 axial; C19 on C8 equatorial; S21 on C22 equatorial, 0.00
- 2: C1-O2-C3-O4 -1°; O2-C3-C5-C6 172°; O7-C8-O9-C10 -64°; C8-O9-C10-O11 0°; O9-C10-C12-C13 19°; C3 on C5 equatorial; O9 on C8 axial; C19 on C8 equatorial; S21 on C22 equatorial, 0.00
- 3: C1-O2-C3-O4 0°; O2-C3-C5-C6 60°; O7-C8-O9-C10 -66°; C8-O9-C10-O11 4°; O9-C10-C12-C13 17°; C3 on C5 equatorial; O9 on C8 axial; C19 on C8 equatorial; S21 on C22 equatorial, 0.32
- 4: C1-O2-C3-O4 0°; O2-C3-C5-C6 177°; O7-C8-O9-C10 -65°; C8-O9-C10-O11 1°; O9-C10-C12-C13 -173°; C3 on C5 equatorial; O9 on C8 axial; C19 on C8 equatorial; S21 on C22 equatorial, 0.90

COC(=O)[C@H]1CO[C@]2(OC(=O)c3cncnc3C)CCS[C@@H]2C1

- 1: C1-O2-C3-O4 0°; O2-C3-C5-C6 180°; O7-C8-O9-C10 -62°; C8-O9-C10-O11 -7°; O9-C10-C12-C13 -2°; C3 on C5 equatorial; O9 on C8 axial; C19 on C8 equatorial; S21 on C22 axial, 0.00
- 2: C1-O2-C3-O4 0°; O2-C3-C5-C6 175°; O7-C8-O9-C10 -175°; C8-O9-C10-O11 0°; O9-C10-C12-C13 -4°; C3 on C5 equatorial; O9 on C8 axial; C19 on C8 equatorial; S21 on C22 axial, 0.24
- 3: C1-O2-C3-O4 -1°; O2-C3-C5-C6 171°; O7-C8-O9-C10 -174°; C8-O9-C10-O11 -4°; O9-C10-C12-C13 159°; C3 on C5 equatorial; O9 on C8 axial; C19 on C8 equatorial; S21 on C22 axial, 0.84
- 4: C1-O2-C3-O4 0°; O2-C3-C5-C6 175°; O7-C8-O9-C10 -174°; C8-O9-C10-O11 -3°; O9-C10-C12-C13 171°; C3 on C5 equatorial; O9 on C8 axial; C19 on C8 equatorial; S21 on C22 axial, 0.87
- 5: C1-O2-C3-O4 0°; O2-C3-C5-C6 -91°; O7-C8-O9-C10 -62°; C8-O9-C10-O11 -6°; O9-C10-C12-C13 1°; C3 on C5 equatorial; O9 on C8 axial; C19 on C8 equatorial; S21 on C22 axial, 1.22

COC(=O)[C@H]1CO[C@@]2(OC(=O)c3cncnc3C)CCS[C@H]2C1

- 1: C1-O2-C3-O4 1°; O2-C3-C5-C6 71°; O7-C8-O9-C10 -66°; C8-O9-C10-O11 1°; O9-C10-C12-C13 5°, 0.00
- 2: C1-O2-C3-O4 0°; O2-C3-C5-C6 -177°; O7-C8-O9-C10 62°; C8-O9-C10-O11 1°; O9-C10-C12-C13 -18°, 0.25
- 3: C1-O2-C3-O4 -1°; O2-C3-C5-C6 159°; O7-C8-O9-C10 62°; C8-O9-C10-O11 6°; O9-C10-C12-C13 -10°, 0.41
- 4: C1-O2-C3-O4 -1°; O2-C3-C5-C6 177°; O7-C8-O9-C10 -73°; C8-O9-C10-O11 0°; O9-C10-C12-C13 -17°, 0.94
- 5: C1-O2-C3-O4 -1°; O2-C3-C5-C6 166°; O7-C8-O9-C10 65°; C8-O9-C10-O11 3°; O9-C10-C12-C13 -5°; C3 on C5 equatorial; O9 on C8 equatorial; C19 on C8 axial; S21 on C22 equatorial, 1.07

COC(=O)[C@H]1CO[C@@]2(OC(=O)c3cncnc3C)CCS[C@@H]2C1

- 1: C1-O2-C3-O4 1°; O2-C3-C5-C6 53°; O7-C8-O9-C10 66°; C8-O9-C10-O11 -4°; O9-C10-C12-C13 -18°; C3 on C5 axial; O9 on C8 axial; C19 on C8 equatorial; S21 on C22 equatorial, 0.00
- 2: C1-O2-C3-O4 1°; O2-C3-C5-C6 52°; O7-C8-O9-C10 65°; C8-O9-C10-O11 -2°; O9-C10-C12-C13 -21°; C3 on C5 axial; O9 on C8 axial; C19 on C8 equatorial; S21 on C22 equatorial, 0.02
- 3: C1-O2-C3-O4 0°; O2-C3-C5-C6 -151°; O7-C8-O9-C10 66°; C8-O9-C10-O11 -3°; O9-C10-C12-C13 -17°; C3 on C5 axial; O9 on C8 axial; C19 on C8 equatorial; S21 on C22 equatorial, 0.69
- 4: C1-O2-C3-O4 -1°; O2-C3-C5-C6 -64°; O7-C8-O9-C10 66°; C8-O9-C10-O11 -4°; O9-C10-C12-C13 -17°; C3 on C5 axial; O9 on C8 axial; C19 on C8 equatorial; S21 on C22 equatorial, 2.95